# Acidities of CCCOC(=O)C(N)Cc1ccccc1, calculated (gas phase, 298.15 K, from a machine-learned potential, ±0.6 kcal/mol)

ion formed	atom	deprotonation enthalpy (kcal/mol)
CCCOC(=O)[C-](N)Cc1ccccc1	C	367.0
CCCOC(=O)C([NH-])Cc1ccccc1	N	383.8